## Conformers, computed (isolated molecules, atoms numbered as in the SMILES, hydrogens last, from a machine-learned potential, ±0.4 kJ/mol)

### CC[C@@H](CC[C@@H]1C[C@H](/C=N/O)CCN1)c1ncc(C#N)[nH]1

conformer: shape, relative energy (kJ/mol)
1: C1-C2-C3-C4 -65°; C2-C3-C4-C5 -177°; C3-C4-C5-C6 51°; C4-C5-C6-C7 177°; C7-C8-C9-N10 -122°; C5 on C6 equatorial; C9 on C8 equatorial, 0.0
2: C1-C2-C3-C4 -61°; C2-C3-C4-C5 -164°; C3-C4-C5-C6 -142°; C4-C5-C6-C7 -162°; C7-C8-C9-N10 119°; hydrogen bond N21-H···N14 1.92 Å, 6.6
3: C1-C2-C3-C4 175°; C2-C3-C4-C5 177°; C3-C4-C5-C6 53°; C4-C5-C6-C7 -180°; C7-C8-C9-N10 -7°, 15.6
4: C1-C2-C3-C4 64°; C2-C3-C4-C5 176°; C3-C4-C5-C6 56°; C4-C5-C6-C7 -179°; C7-C8-C9-N10 -7°, 19.0
5: C1-C2-C3-C4 175°; C2-C3-C4-C5 -179°; C3-C4-C5-C6 178°; C4-C5-C6-C7 -173°; C7-C8-C9-N10 -7°, 19.5

### CC[C@@H](CC[C@H]1C[C@@H](/C=N/O)CCN1)c1ncc(C#N)[nH]1

1: C1-C2-C3-C4 72°; C2-C3-C4-C5 -142°; C3-C4-C5-C6 -65°; C4-C5-C6-C7 177°; C7-C8-C9-N10 121°; C5 on C6 equatorial; C9 on C8 equatorial; hydrogen bond N21-H···N14 1.81 Å, 0.0
2: C1-C2-C3-C4 173°; C2-C3-C4-C5 -168°; C3-C4-C5-C6 -74°; C4-C5-C6-C7 -175°; C7-C8-C9-N10 121°; C5 on C6 equatorial; C9 on C8 equatorial; hydrogen bond N21-H···N14 1.93 Å, 3.0
3: C1-C2-C3-C4 174°; C2-C3-C4-C5 -173°; C3-C4-C5-C6 -141°; C4-C5-C6-C7 -52°; C7-C8-C9-N10 1°; C5 on C6 equatorial; C9 on C8 equatorial; hydrogen bond N21-H···N14 2.04 Å, 9.7
4: C1-C2-C3-C4 60°; C2-C3-C4-C5 173°; C3-C4-C5-C6 61°; C4-C5-C6-C7 -77°; C7-C8-C9-N10 4°; C5 on C6 equatorial; C9 on C8 equatorial; hydrogen bond N21-H···N10 2.24 Å, 11.0
5: C1-C2-C3-C4 160°; C2-C3-C4-C5 40°; C3-C4-C5-C6 74°; C4-C5-C6-C7 -82°; C7-C8-C9-N10 120°; C5 on C6 equatorial; C9 on C8 equatorial; hydrogen bond N21-H···N14 1.82 Å, 16.4

### CC(C)n1ccc2c1C[C@@H](Cc1ccccc1)N2

1: C1-C2-N4-C5 -108°; C9-C10-C11-C12 -177°; C10-C11-C12-C13 89°, 0.0
2: C1-C2-N4-C5 107°; C9-C10-C11-C12 174°; C10-C11-C12-C13 78°, 0.9
3: C1-C2-N4-C5 -108°; C9-C10-C11-C12 -63°; C10-C11-C12-C13 102°, 1.8
4: C1-C2-N4-C5 126°; C9-C10-C11-C12 -61°; C10-C11-C12-C13 104°, 1.8
5: C1-C2-N4-C5 -71°; C9-C10-C11-C12 -177°; C10-C11-C12-C13 -90°, 2.8

### O/C(=C\C1CCC1)Cc1ccco1

1: H14-O1-C2-C3 -164°; C2-C3-C4-C5 -122°; O1-C2-C8-C9 -58°; C2-C8-C9-C10 -111°, 0.0
2: H14-O1-C2-C3 0°; C2-C3-C4-C5 129°; O1-C2-C8-C9 175°; C2-C8-C9-C10 102°, 1.9
3: H14-O1-C2-C3 3°; C2-C3-C4-C5 -60°; O1-C2-C8-C9 173°; C2-C8-C9-C10 101°, 4.2
4: H14-O1-C2-C3 -165°; C2-C3-C4-C5 69°; O1-C2-C8-C9 -51°; C2-C8-C9-C10 106°, 6.2

### CC(C)c1cncc(Nc2ccno2)c1

1: C1-C2-C4-C5 -121°; C7-C8-N9-C10 156°; C8-N9-C10-C11 -10°, 0.0
2: C1-C2-C4-C5 63°; C7-C8-N9-C10 154°; C8-N9-C10-C11 -6°, 2.2
3: C1-C2-C4-C5 -119°; C7-C8-N9-C10 -26°; C8-N9-C10-C11 -8°, 2.5
4: C1-C2-C4-C5 60°; C7-C8-N9-C10 -31°; C8-N9-C10-C11 -2°, 3.9
5: C1-C2-C4-C5 63°; C7-C8-N9-C10 -169°; C8-N9-C10-C11 -171°, 6.0

### C[Si](C)(C)c1ncc(O[C@@](O)(C#Cc2cn[nH]n2)S(N)(=O)=O)nn1

1: C1-Si2-C5-N6 112°; C7-C8-O9-C10 -163°; C8-O9-C10-O11 -67°; O9-C10-O11-H35 69°; O9-C10-S19-N20 65°; hydrogen bond O11-H···N23 2.04 Å, 0.0
2: C1-Si2-C5-N6 54°; C7-C8-O9-C10 152°; C8-O9-C10-O11 49°; O9-C10-O11-H35 -41°; O9-C10-S19-N20 -177°; hydrogen bond O11-H···N23 1.81 Å, 0.1
3: C1-Si2-C5-N6 166°; C7-C8-O9-C10 150°; C8-O9-C10-O11 50°; O9-C10-O11-H35 -41°; O9-C10-S19-N20 -178°; hydrogen bond O11-H···N23 1.81 Å, 0.4
4: C1-Si2-C5-N6 135°; C7-C8-O9-C10 -176°; C8-O9-C10-O11 -74°; O9-C10-O11-H35 -64°; O9-C10-S19-N20 -170°; hydrogen bond O11-H···O21 2.21 Å, 8.0
5: C1-Si2-C5-N6 131°; C7-C8-O9-C10 -179°; C8-O9-C10-O11 57°; O9-C10-O11-H35 -77°; O9-C10-S19-N20 107°; hydrogen bond O11-H···N23 2.22 Å, 8.4